**Heats of reaction, computed (gas phase, 298.15 K, ±0.03 eV)**

reaction,type,heat of reaction (eV),ΔG (eV),log10 K
COc1nnncc1C + ClCl (chlorine) ⇌ COc1nnncc1CCl + Cl (hydrogen chloride),chlorination of a saturated carbon,-1.058,-1.036,17.5
NCC=NC[N+](=O)[O-] + ClCl (chlorine) ⇌ NCC=NC(Cl)[N+](=O)[O-] + Cl (hydrogen chloride),chlorination of a saturated carbon,-1.187,-1.152,19.5
N#CCS(N)(=O)=O + C (methane) ⇌ CC#N (acetonitrile) + CS(N)(=O)=O,exchange of groups with methane,-0.201,-0.250,4.2
C1Cc2onnc2CN1 + ClCl (chlorine) ⇌ ClC1Cc2onnc2CN1 + Cl (hydrogen chloride),chlorination of a saturated carbon,-1.495,-1.467,24.8
C=CC(=O)OC[N+](=O)[O-] + O (water) ⇌ C=CC(=O)O (acrylic acid) + O=[N+]([O-])CO,hydrolysis of the C(=O)-O bond,-0.002,-0.069,1.2
CC1CSCS1 + OO (hydrogen peroxide) ⇌ CC1CS(=O)CS1 + O (water),oxidation of the sulfur atom with hydrogen peroxide,-2.264,-2.212,37.4
CN(C)C1COC1=O + ClCl (chlorine) ⇌ CN(CCl)C1COC1=O + Cl (hydrogen chloride),chlorination of a saturated carbon,-1.465,-1.451,24.5
C#CCCCCS + ClCl (chlorine) ⇌ C#CCCCC(S)Cl + Cl (hydrogen chloride),chlorination of a saturated carbon,-1.263,-1.232,20.8